**Conformers, computed (gas phase, atoms numbered as in the SMILES, hydrogens last, ±0.1 kcal/mol)**

**O[C@H]1CN[C@H]1Cl**

conformer	shape	relative energy (kcal/mol)
1	H7-O1-C2-C3 -66°	0.00
2	H7-O1-C2-C3 -179°	3.29
3	H7-O1-C2-C3 -145°	5.91

**O[C@H]1CN[C@@H]1Cl**

conformer	shape	relative energy (kcal/mol)
1	H7-O1-C2-C3 -44°	0.00
2	H7-O1-C2-C3 171°	0.00
3	H7-O1-C2-C3 -179°	1.12
4	H7-O1-C2-C3 78°	1.83
5	H7-O1-C2-C3 -46°	2.71

**COC(=O)c1c(N)oc(Br)c1C(=O)CC=O**

conformer	shape	relative energy (kcal/mol)
1	C1-O2-C3-O4 -2°; O2-C3-C5-C6 169°; C5-C6-N7-H20 -154°; C9-C11-C12-O13 -42°; C11-C12-C14-C15 126°; hydrogen bond N7-H···O4 2.12 Å	0.00
2	C1-O2-C3-O4 0°; O2-C3-C5-C6 -170°; C5-C6-N7-H20 -162°; C9-C11-C12-O13 43°; C11-C12-C14-C15 124°; hydrogen bond N7-H···O4 2.14 Å	2.21
3	C1-O2-C3-O4 0°; O2-C3-C5-C6 -5°; C5-C6-N7-H20 20°; C9-C11-C12-O13 -28°; C11-C12-C14-C15 -41°	2.66

**CC(C)CS(=O)(=O)NCC(F)(F)F**

conformer	shape	relative energy (kcal/mol)
1	C1-C2-C4-S5 169°; C2-C4-S5-O6 78°; C4-S5-N8-C9 99°; S5-N8-C9-C10 -119°; N8-C9-C10-F11 -60°	0.00
2	C1-C2-C4-S5 -171°; C2-C4-S5-O6 35°; C4-S5-N8-C9 -97°; S5-N8-C9-C10 117°; N8-C9-C10-F11 59°	0.36
3	C1-C2-C4-S5 160°; C2-C4-S5-O6 51°; C4-S5-N8-C9 116°; S5-N8-C9-C10 -146°; N8-C9-C10-F11 -56°	0.62
4	C1-C2-C4-S5 -70°; C2-C4-S5-O6 76°; C4-S5-N8-C9 103°; S5-N8-C9-C10 101°; N8-C9-C10-F11 176°	1.59

**COC(=O)/C=N/C(=O)CCC(C)=O**

conformer	shape	relative energy (kcal/mol)
1	C1-O2-C3-O4 1°; O2-C3-C5-N6 5°; C5-N6-C7-O8 -73°; N6-C7-C9-C10 -149°; C7-C9-C10-C11 62°	0.00
2	C1-O2-C3-O4 0°; O2-C3-C5-N6 -6°; C5-N6-C7-O8 72°; N6-C7-C9-C10 147°; C7-C9-C10-C11 -62°	0.01
3	C1-O2-C3-O4 0°; O2-C3-C5-N6 -1°; C5-N6-C7-O8 60°; N6-C7-C9-C10 178°; C7-C9-C10-C11 179°	2.57

**COC(=O)/C=N\C(=O)CCC(C)=O**

conformer	shape	relative energy (kcal/mol)
1	C1-O2-C3-O4 -3°; O2-C3-C5-N6 -20°; C5-N6-C7-O8 -84°; N6-C7-C9-C10 170°; C7-C9-C10-C11 67°	0.00
2	C1-O2-C3-O4 1°; O2-C3-C5-N6 167°; C5-N6-C7-O8 -88°; N6-C7-C9-C10 -177°; C7-C9-C10-C11 -69°	1.12
3	C1-O2-C3-O4 0°; O2-C3-C5-N6 171°; C5-N6-C7-O8 -83°; N6-C7-C9-C10 -111°; C7-C9-C10-C11 82°	1.42
4	C1-O2-C3-O4 -4°; O2-C3-C5-N6 -24°; C5-N6-C7-O8 -81°; N6-C7-C9-C10 -180°; C7-C9-C10-C11 -69°	2.48